Calculated bonds broken and formed (isolated molecules, 298.15 K, bond dissociation enthalpies in kJ/mol, ±2 kJ/mol):

O=C1CC(F)CN1CO + hydrogen chloride, Cl → O=C1C(Cl)C(F)CN1CO + hydrogen, [H][H]
Broken: C-H in O=C1CC(F)CN1CO 409.3, Cl-H in hydrogen chloride, Cl 431.1
Formed: C-Cl in O=C1C(Cl)C(F)CN1CO 324.0, H-H in hydrogen, [H][H] 435.4
ΔH = 840.4 - 759.4 = 81.0 kJ/mol

[O-][N+]#CF + ammonia, N → NF + C#[N+][O-]
Broken: F-C in [O-][N+]#CF 381.4, N-H in ammonia, N 448.6
Formed: F-N in NF 291.8, C-H in C#[N+][O-] 438.1
ΔH = 830.0 - 729.9 = 100.1 kJ/mol

C=NOC(=O)C[SiH3] + methane, C → C=NOC + O=CC[SiH3]
Broken: O-C in C=NOC(=O)C[SiH3] 298.7, C-H in methane, C 438.0
Formed: O-C in C=NOC 262.9, C-H in O=CC[SiH3] 371.7
ΔH = 736.7 - 634.6 = 102.1 kJ/mol

2-ethynylpyridine, C#Cc1ccccn1 + chloromethane, CCl → methane, C + C#Cc1cccc(Cl)n1
Broken: H-C in 2-ethynylpyridine, C#Cc1ccccn1 449.1, C-Cl in chloromethane, CCl 349.7
Formed: H-C in methane, C 438.0, C-Cl in C#Cc1cccc(Cl)n1 387.1
ΔH = 798.8 - 825.1 = -26.3 kJ/mol

O=C(O)CC=CCl + hydrogen peroxide, OO → OCC=CCl + O=C(O)O
Broken: C-C in O=C(O)CC=CCl 320.8, O-O in hydrogen peroxide, OO 209.5
Formed: C-O in OCC=CCl 323.6, C-O in O=C(O)O 465.2
ΔH = 530.3 - 788.8 = -258.5 kJ/mol